Proton affinities, calculated (isolated molecules, 298.15 K, ±0.6 kcal/mol)

**CCc1c(N)cccc1O**

{"ion_formed": "CCc1c([NH3+])cccc1O", "atom": "N", "proton_affinity_kcal_per_mol": 214.1}
{"ion_formed": "CCc1c(N)cccc1[OH2+]", "atom": "O", "proton_affinity_kcal_per_mol": 183.5}

**CCc1c(OC(C)=O)cccc1C(=O)O**

{"ion_formed": "CCc1c(OC(C)=O)cccc1C(O)=[OH+]", "atom": "O", "proton_affinity_kcal_per_mol": 200.3}
{"ion_formed": "CCc1c(OC(C)=[OH+])cccc1C(=O)O", "atom": "O", "proton_affinity_kcal_per_mol": 199.4}
{"ion_formed": "CCc1c([OH+]C(C)=O)cccc1C(=O)O", "atom": "O", "proton_affinity_kcal_per_mol": 181.7}

**CCc1c(OC)cccc1-c1ccccc1**

{"ion_formed": "CCc1c([OH+]C)cccc1-c1ccccc1", "atom": "O", "proton_affinity_kcal_per_mol": 192.9}

**CCc1c([N+](=O)[O-])cccc1S(C)(=O)=O**

{"ion_formed": "CCc1c([N+](=O)[O-])cccc1S(C)(=O)=[OH+]", "atom": "O", "proton_affinity_kcal_per_mol": 191.3}

**CCc1cccc(C(N)=O)c1C(N)=O**

{"ion_formed": "CCc1cccc(C(N)=[OH+])c1C(N)=O", "atom": "O", "proton_affinity_kcal_per_mol": 224.7}
{"ion_formed": "CCc1cccc(C(N)=O)c1C(N)=[OH+]", "atom": "O", "proton_affinity_kcal_per_mol": 224.6}

**CCc1cccc(C(N)=O)c1S**

{"ion_formed": "CCc1cccc(C(N)=[OH+])c1S", "atom": "O", "proton_affinity_kcal_per_mol": 216.4}

**CCc1cccc(C2CC2)c1S**

{"ion_formed": "CCc1cccc(C2CC2)c1[SH2+]", "atom": "S", "proton_affinity_kcal_per_mol": 196.5}

**CCc1cccc(CN)c1Br**

{"ion_formed": "CCc1cccc(C[NH3+])c1Br", "atom": "N", "proton_affinity_kcal_per_mol": 224.1}

**CCc1cccc(CN)c1O**

{"ion_formed": "CCc1cccc(C[NH3+])c1O", "atom": "N", "proton_affinity_kcal_per_mol": 224.2}

**CCc1cccc(Cc2ccccc2)c1SC**

{"ion_formed": "CCc1cccc(Cc2ccccc2)c1[SH+]C", "atom": "S", "proton_affinity_kcal_per_mol": 210.2}